Enthalpies of homolysis of NC(=O)CNS(=O)(=O)c1cccc(C2CC2)c1 (computed, isolated molecules, 298.15 K, ±0.03 eV):

bond  radicals formed                                            enthalpy of homolysis (eV)
C-N   [NH2] (amino radical) + O=[C]CNS(=O)(=O)c1cccc(C2CC2)c1    4.380
C-C   N[C]=O + [CH2]NS(=O)(=O)c1cccc(C2CC2)c1                    3.601
C-N   [CH2]C(N)=O + [NH]S(=O)(=O)c1cccc(C2CC2)c1                 3.752
N-S   [NH]CC(N)=O + O=[S](=O)c1cccc(C2CC2)c1                     3.138
C-S   NC(=O)CN[S](=O)=O + [c]1cccc(C2CC2)c1                      3.708
C-C   NC(=O)CNS(=O)(=O)c1c[c]ccc1 + [CH]1CC1                     4.907
N-H   [NH]C(=O)CNS(=O)(=O)c1cccc(C2CC2)c1 + [H] (hydrogen atom)  4.901
C-H   NC(=O)[CH]NS(=O)(=O)c1cccc(C2CC2)c1 + [H] (hydrogen atom)  3.764
N-H   NC(=O)C[N]S(=O)(=O)c1cccc(C2CC2)c1 + [H] (hydrogen atom)   4.421
C-H   NC(=O)CNS(=O)(=O)c1[c]ccc(C2CC2)c1 + [H] (hydrogen atom)   4.961
C-H   NC(=O)CNS(=O)(=O)c1c[c]cc(C2CC2)c1 + [H] (hydrogen atom)   4.909
C-H   NC(=O)CNS(=O)(=O)c1cc[c]c(C2CC2)c1 + [H] (hydrogen atom)   4.908
C-H   NC(=O)CNS(=O)(=O)c1cccc([C]2CC2)c1 + [H] (hydrogen atom)   4.235
C-H   NC(=O)CNS(=O)(=O)c1cccc(C2[CH]C2)c1 + [H] (hydrogen atom)  4.703
C-H   NC(=O)CNS(=O)(=O)c1[c]c(C2CC2)ccc1 + [H] (hydrogen atom)   4.915